## Reaction enthalpies from bond strengths, computed (isolated molecules, 298.15 K, bond dissociation enthalpies in kcal/mol, from a machine-learned potential, ±0.6 kcal/mol)

CS(=O)(=O)C1CCC(=O)C(C=O)C1 + chlorine (ClCl) -> hydrogen chloride (Cl) + CS(=O)(=O)C1CCC(=O)C(Cl)(C=O)C1: ΔH -26.9 kcal/mol
  broken: H-C in CS(=O)(=O)C1CCC(=O)C(C=O)C1 85.9, Cl-Cl in chlorine (ClCl) 57.8
  formed: H-Cl in hydrogen chloride (Cl) 103.0, C-Cl in CS(=O)(=O)C1CCC(=O)C(Cl)(C=O)C1 67.6